# Isomers, calculated (isolated molecules, 298.15 K)

## C7H11NO2 (±1.9 kJ/mol)

isomer	ΔH relative to the lowest isomer listed (kJ/mol)
C#CC[C@@](N)(O)CC(C)=O	162.5
CN(C)c1ccc(CO)o1	140.7
COc1cc(C(C)C)on1	181.4
CC(=O)[C@@H]1CC[C@H](N)C1=O	22.1
C=C(C)C/C(O)=C/C(N)=O	8.2
N#CCC/C(O)=C/CCO	80.8
C#CCOC(=O)CN(C)C	246.6
CC#CN[C@@H](CC)C(=O)O	151.2
C#CC/N=C(\COC)OC	332.7
C=CC[C@@H](O)[C@H](O)CC#N	105.6
C=CN[C@@H](C=C)CC(=O)O	92.5
CC(=O)OC[C@@H](C)CC#N	0.0

## C10H12BClN2O2S (±1.1 kJ/mol)

isomer	ΔH relative to the lowest isomer listed (kJ/mol)
N[C@@H]1CCC[C@H]1C#Cc1c(Cl)nsc1B(O)O	0.2
N[C@@H]1CCC[C@@H]1C#Cc1c(Cl)nsc1B(O)O	0.0

## C6H13NO2 (±1.7 kJ/mol)

isomer	ΔH relative to the lowest isomer listed (kJ/mol)
C[C@@H](CN)CCC(=O)O	4.2
CC(=O)NCC[C@@H](C)O	0.0
CCCC[C@@H](C)ON=O	293.7
C[C@@H](CO)CCC(N)=O	4.0
CC(=O)OCC[C@@H](C)N	23.2
COC(=O)CC[C@@H](C)N	36.5
C[C@@H](CCCO)C(N)=O	5.1
C[C@@H](CCCN)C(=O)O	8.8

## C6H14N2O (±1.7 kJ/mol)

isomer	ΔH relative to the lowest isomer listed (kJ/mol)
CC(C)CN(C=O)CN	31.1
CCNC(=O)CN(C)C	50.9
CCN1CCO[C@@H](N)C1	100.9
CN[C@@]1(CO)CCCN1	98.3
CC(C)CNC(=O)CN	0.0
CCCOC(=N)CCN	78.4
CCCC(=N)OCCN	80.4
CCCN(C)C(=O)CN	43.3
NCN1CC[C@@H](CO)C1	101.8
CN1CCN(CO)CC1	124.9
CN1CCO[C@@H](CN)C1	125.4
CCC(=O)N(C)CCN	40.3

## C14H22N4O2S (±1.3 kJ/mol)

isomer	ΔH relative to the lowest isomer listed (kJ/mol)
CC(C)c1nncnc1CS[C@@H]1CCO[C@@H]2NCC[C@@]21O	9.0
CC(C)c1nncnc1CS[C@@H]1CCO[C@H]2NCC[C@]21O	0.0
CC(C)c1nncnc1CS[C@@H]1CCO[C@H]2NCC[C@@]21O	21.3
CC(C)c1nncnc1CS[C@@H]1CCO[C@@H]2NCC[C@]21O	16.4

## C9H10OS (±0.9 kJ/mol)

isomer	ΔH relative to the lowest isomer listed (kJ/mol)
C=C(/C=C\CO)c1cccs1	5.4
C=C(/C=C/CO)c1cccs1	0.0

## C9H15FO (±0.9 kJ/mol)

isomer	ΔH relative to the lowest isomer listed (kJ/mol)
C=C[C@@H]1CC[C@H](F)[C@H](OC)C1	4.5
C=C[C@@H]1CC[C@H](F)[C@@H](OC)C1	0.0
C=C[C@@H]1CC[C@@H](F)[C@H](OC)C1	0.7
C=C[C@@H]1CC[C@@H](F)[C@@H](OC)C1	1.9

## C8H15O2P (±0.9 kJ/mol)

isomer	ΔH relative to the lowest isomer listed (kJ/mol)
CC/C=C\C(=O)OCP(C)C	8.2
CC/C=C/C(=O)OCP(C)C	0.0